Calculated positions (Å), displacements from the relaxed shape (Å), forces (eV/Å, ±0.009) and work on the way back, half of force times distance (eV), a distorted molecule. Atoms in the order of the SMILES, hydrogens last

# C#CC/C=C/C=C/C=C/OC(F)(F)F

C1: at (4.436, 0.598, -2.237); moved by (-0.005, -0.041, -0.008); force (5.112, 3.466, 3.541); work (0.098)
C2: at (3.581, 0.072, -2.809); moved by (0.021, -0.004, 0.018); force (-4.578, -2.787, -3.373); work (0.073)
C3: at (2.512, -0.599, -3.573); moved by (0.023, 0.008, -0.026); force (-0.310, 0.371, 0.464); work (0.008)
C4: at (1.217, -0.738, -2.808); moved by (0.013, -0.002, -0.029); force (-0.758, 0.266, 1.817); work (0.032)
C5: at (0.999, -0.313, -1.507); moved by (0.007, -0.025, 0.028); force (0.961, -0.235, -2.511); work (0.029)
C6: at (-0.248, -0.445, -0.829); moved by (0.019, -0.004, 0.010); force (-0.897, -0.788, -0.952); work (0.012)
C7: at (-0.486, 0.015, 0.394); moved by (-0.003, 0.006, -0.017); force (0.089, 0.668, 2.104); work (0.016)
C8: at (-1.745, -0.158, 1.135); moved by (-0.006, -0.010, 0.027); force (1.177, 0.014, -1.489); work (0.024)
C9: at (-1.939, 0.287, 2.352); moved by (-0.011, -0.020, 0.005); force (0.956, 1.086, 1.240); work (0.013)
O10: at (-3.149, 0.144, 2.961); moved by (0.009, 0.022, 0.002); force (-0.872, -0.306, 0.772); work (0.007)
C11: at (-3.249, 0.615, 4.228); moved by (0.014, 0.014, 0.016); force (0.709, 0.681, -0.286); work (-0.007)
F12: at (-4.450, 0.377, 4.669); moved by (0.028, 0.038, 0.022); force (-0.437, -0.213, 0.101); work (0.009)
F13: at (-3.046, 1.954, 4.259); moved by (0.017, 0.035, -0.008); force (0.041, -0.616, 0.087); work (0.011)
F14: at (-2.359, 0.064, 5.070); moved by (0.021, 0.023, 0.028); force (-0.277, 0.186, -0.435); work (0.007)
H15: at (5.209, 1.163, -1.701); moved by (-0.016, 0.027, 0.011); force (-0.890, -0.782, -0.633); work (0.007)
H16: at (2.849, -1.592, -3.848); moved by (0.012, 0.010, -0.011); force (0.123, -0.204, -0.173); work (-0.001)
H17: at (2.283, -0.063, -4.507); moved by (-0.014, 0.012, -0.025); force (0.325, -0.069, 0.232); work (0.006)
H18: at (0.385, -1.239, -3.333); moved by (-0.016, 0.002, -0.028); force (0.516, 0.257, 0.226); work (0.007)
H19: at (1.803, 0.217, -1.015); moved by (0.006, 0.000, -0.004); force (0.082, -0.057, 0.153); work (0.000)
H20: at (-1.049, -0.970, -1.376); moved by (0.021, -0.020, -0.012); force (0.341, 0.245, 0.329); work (0.001)
H21: at (0.331, 0.539, 0.947); moved by (0.010, 0.023, 0.013); force (-0.658, -0.434, -0.524); work (0.012)
H22: at (-2.551, -0.632, 0.638); moved by (0.004, 0.022, 0.031); force (-0.651, -0.486, -0.424); work (0.013)
H23: at (-1.200, 0.841, 2.935); moved by (-0.020, 0.017, 0.005); force (-0.106, -0.261, -0.263); work (0.002)

Sum of the work: 0.376 eV. Energy above the relaxed shape: 0.374 eV